Proton affinities, calculated (isolated molecules, 298.15 K, ±0.02 eV)

CSC1CCCC(C(F)(F)F)C1:

ion formed: atom | proton affinity (eV)
C[SH+]C1CCCC(C(F)(F)F)C1: S | 8.723

C=CCOCC=Cc1ccc(OC)cc1:

C=CC[OH+]CC=Cc1ccc(OC)cc1: O | 8.994
C=CCOCC=Cc1ccc([OH+]C)cc1: O | 8.275

CC(CC=O)Oc1ccccc1:

CC(CC=O)[OH+]c1ccccc1: O | 8.926

COC(=O)CNC(=O)OCCl:

COC(=O)CNC(=[OH+])OCCl: O | 9.069

O=[N+]([O-])CC=NCBr:

O=[N+]([O-])CC=[NH+]CBr: N | 8.946

C#CCC(C)S:

C#CCC(C)[SH2+]: S | 8.392

O=C(O)CCC(=NO)c1ccncc1:

O=C(O)CCC(=NO)c1cc[nH+]cc1: N | 10.013
O=C(O)CCC(=[NH+]O)c1ccncc1: N | 9.233

Brc1ccc2ccc(Br)nc2c1:

Brc1ccc2ccc(Br)[nH+]c2c1: N | 9.506

Sc1cnc(Cc2ccccc2)cn1:

Sc1c[nH+]c(Cc2ccccc2)cn1: N | 9.582
Sc1cnc(Cc2ccccc2)c[nH+]1: N | 9.363
[SH2+]c1cnc(Cc2ccccc2)cn1: S | 8.025

COC=S:

COC=[SH+]: S | 8.434
C[OH+]C=S: O | 7.326

CC(=O)OC1CC(Br)CO1:

CC(=[OH+])OC1CC(Br)CO1: O | 8.824

C=CC(OC(=O)CP(C)C)c1ccccc1:

C=CC(OC(=O)C[PH+](C)C)c1ccccc1: P | 9.933
C=CC(OC(=[OH+])CP(C)C)c1ccccc1: O | 9.079
C=CC([OH+]C(=O)CP(C)C)c1ccccc1: O | 8.495